Bond strengths, computed (gas phase, 298.15 K, machine-learned potential, ±0.02 eV):

**N#CC=C(O)CB(O)O**

bond,radicals formed,bond dissociation enthalpy (eV)
B-O,N#CC=C(O)C[B]O + [OH],6.543
C-C,[C]#N + [CH]=C(O)CB(O)O,5.994
O-H,N#CC=C(O)CB([O])O + [H],5.043
C-O,N#CC=[C]CB(O)O + [OH],4.961
C-H,N#C[C]=C(O)CB(O)O + [H],4.866
C-C,N#CC=[C]O + [CH2]B(O)O,4.582
C-B,[CH2]C(O)=CC#N + O[B]O,4.077
O-H,N#CC=C([O])CB(O)O + [H],3.683
C-H,N#CC=C(O)[CH]B(O)O + [H],3.676

**N#CCC=C(O)CC(F)F**

bond,radicals formed,bond dissociation enthalpy (eV)
C-F,N#CCC=C(O)C[CH]F + [F],5.280
C-H,N#CC[C]=C(O)CC(F)F + [H],4.908
C-O,N#CCC=[C]CC(F)F + [OH],4.809
C-C,N#CCC=[C]O + [CH2]C(F)F,4.528
C-C,[C]#N + [CH2]C=C(O)CC(F)F,4.514
C-H,N#CCC=C(O)C[C](F)F + [H],4.458
C-C,[CH2]C#N + [CH]=C(O)CC(F)F,4.146
C-H,N#CCC=C(O)[CH]C(F)F + [H],3.875
O-H,N#CCC=C([O])CC(F)F + [H],3.642
C-C,[CH2]C(O)=CCC#N + F[CH]F,3.582
C-H,N#C[CH]C=C(O)CC(F)F + [H],3.369

**N#CCC=C(O)CCC#N**

bond,radicals formed,bond dissociation enthalpy (eV)
C-C,[CH2]CC(O)=CCC#N + [C]#N,5.252
C-H,N#CC[C]=C(O)CCC#N + [H],4.899
C-O,N#CCC=[C]CCC#N + [OH],4.809
C-C,[C]#N + [CH2]C=C(O)CCC#N,4.524
C-C,N#CCC=[C]O + [CH2]CC#N,4.505
C-C,[CH2]C#N + [CH]=C(O)CCC#N,4.152
C-H,N#C[CH]CC(O)=CCC#N + [H],4.078
C-H,N#CC[CH]C(O)=CCC#N + [H],3.927
O-H,N#CCC=C([O])CCC#N + [H],3.629
C-H,N#C[CH]C=C(O)CCC#N + [H],3.373
C-C,[CH2]C(O)=CCC#N + [CH2]C#N,3.068